## Effects of one substituent, calculated (isolated molecules, 298.15 K, ±1.9 kJ/mol)

### Cleavage of the disulfide with hydrogen with [H][H]

substituent: molecule; product; reaction enthalpy (kJ/mol)
- hydroxy: OCSSCF; FCS + OCS; -12
- carbamoyl: NC(=O)CSSCF; FCS + NC(=O)CS; -22
- H: CSSCF; CS + FCS; -18
- ethynyl: C#CCSSCF; C#CCS + FCS; -18
- methoxycarbonyl: COC(=O)CSSCF; COC(=O)CS + FCS; -19
- methoxymethyl: COCCSSCF; COCCS + FCS; -21

### Deprotonation enthalpy

substituent: molecule; product; deprotonation enthalpy (kJ/mol)
- H: COC(=O)CCC=O; COC(=O)C[CH-]C=O; 1509
- methyl: COC(=O)CCC(C)=O; COC(=O)C[CH-]C(C)=O; 1521
- methylsulfonyl: COC(=O)CCC(=O)S(C)(=O)=O; COC(=O)C[CH-]C(=O)S(C)(=O)=O; 1411
- 4-nitrophenyl: COC(=O)CCC(=O)c1ccc([N+](=O)[O-])cc1; COC(=O)C[CH-]C(=O)c1ccc([N+](=O)[O-])cc1; 1446
- hydroxymethyl: COC(=O)CCC(=O)CO; COC(=O)C[CH-]C(=O)CO; 1481
- 4-methoxyphenyl: COC(=O)CCC(=O)c1ccc(OC)cc1; COC(=O)C[CH-]C(=O)c1ccc(OC)cc1; 1501

### Hydration of the carbonyl group with O

- 4-methoxyphenyl: COCC(CC=O)c1ccc(OC)cc1; COCC(CC(O)O)c1ccc(OC)cc1; -32
- trimethylsilyl: COCC(CC=O)[Si](C)(C)C; COCC(CC(O)O)[Si](C)(C)C; -32
- methylthio: COCC(CC=O)SC; COCC(CC(O)O)SC; -35
- 4-nitrophenyl: COCC(CC=O)c1ccc([N+](=O)[O-])cc1; COCC(CC(O)O)c1ccc([N+](=O)[O-])cc1; -33
- allyl: C=CCC(CC=O)COC; C=CCC(COC)CC(O)O; -27
- H: COCCCC=O; COCCCC(O)O; -34
- methoxy: COCC(CC=O)OC; COCC(CC(O)O)OC; -42